# Electron affinities of radicals (computed, isolated molecules, 298.15 K, machine-learned potential, ±0.6 kcal/mol)

radical: anion | electron affinity (kcal/mol)
- COC(=O)[CH]OC(=O)C(O)C(C)=O: COC(=O)[CH-]OC(=O)C(O)C(C)=O | 53.1
- COC(=O)COC(=O)C([O])C(C)=O: COC(=O)COC(=O)C([O-])C(C)=O | 63.6
- [CH2]C(=O)C(O)C(=O)OCC(=O)OC: [CH2-]C(=O)C(O)C(=O)OCC(=O)OC | 58.5
- O=C[CH]OC[N+](=O)[O-]: O=C[CH-]OC[N+](=O)[O-] | 51.8
- CC(C)[C]1CC(c2ccccc2)CCC1=O: CC(C)[C-]1CC(c2ccccc2)CCC1=O | 39.5
- CC(C)C1CC(c2ccccc2)C[CH]C1=O: CC(C)C1CC(c2ccccc2)C[CH-]C1=O | 42.0
- [CH2]C(=O)Oc1ccc(C(=O)OC)cc1: [CH2-]C(=O)Oc1ccc(C(=O)OC)cc1 | 56.4
- COCC(C)(C)C[O]: COCC(C)(C)C[O-] | 45.8